Computed conformers (isolated molecules, atoms numbered as in the SMILES, hydrogens last, ±0.004 eV)

C=C[C@H](CC#N)CCC(C)(C)C:

conformer: shape | relative energy (eV)
- 1: C1-C2-C3-C4 -115°; C2-C3-C4-C5 -63°; C2-C3-C7-C8 -65°; C3-C7-C8-C9 -178°; C7-C8-C9-C10 180° | 0.000
- 2: C1-C2-C3-C4 -119°; C2-C3-C4-C5 -67°; C2-C3-C7-C8 -179°; C3-C7-C8-C9 174°; C7-C8-C9-C10 178° | 0.006
- 3: C1-C2-C3-C4 -112°; C2-C3-C4-C5 63°; C2-C3-C7-C8 -63°; C3-C7-C8-C9 -177°; C7-C8-C9-C10 62° | 0.021
- 4: C1-C2-C3-C4 2°; C2-C3-C4-C5 -179°; C2-C3-C7-C8 68°; C3-C7-C8-C9 -174°; C7-C8-C9-C10 62° | 0.029
- 5: C1-C2-C3-C4 5°; C2-C3-C4-C5 -73°; C2-C3-C7-C8 -175°; C3-C7-C8-C9 174°; C7-C8-C9-C10 -63° | 0.034

C=C(Cl)/C=C/COC:

- 1: C1-C2-C4-C5 -180°; C4-C5-C6-O7 0°; C5-C6-O7-C8 -179° | 0.000
- 2: C1-C2-C4-C5 -180°; C4-C5-C6-O7 -10°; C5-C6-O7-C8 -82° | 0.033
- 3: C1-C2-C4-C5 180°; C4-C5-C6-O7 124°; C5-C6-O7-C8 177° | 0.044
- 4: C1-C2-C4-C5 178°; C4-C5-C6-O7 -120°; C5-C6-O7-C8 -75° | 0.084
- 5: C1-C2-C4-C5 39°; C4-C5-C6-O7 1°; C5-C6-O7-C8 -179° | 0.132

C=C(Cl)/C=C\COC:

- 1: C1-C2-C4-C5 42°; C4-C5-C6-O7 -92°; C5-C6-O7-C8 -179° | 0.000
- 2: C1-C2-C4-C5 -39°; C4-C5-C6-O7 -148°; C5-C6-O7-C8 -178° | 0.005
- 3: C1-C2-C4-C5 -179°; C4-C5-C6-O7 -179°; C5-C6-O7-C8 -179° | 0.007
- 4: C1-C2-C4-C5 -45°; C4-C5-C6-O7 -139°; C5-C6-O7-C8 72° | 0.007
- 5: C1-C2-C4-C5 -57°; C4-C5-C6-O7 127°; C5-C6-O7-C8 -73° | 0.056

FCCc1cccs1:

- 1: F1-C2-C3-C4 180°; C2-C3-C4-C5 -93° | 0.000
- 2: F1-C2-C3-C4 -68°; C2-C3-C4-C5 -116° | 0.018

COCC1=C[C@H](c2ccc(C#N)cc2)C1:

- 1: C1-O2-C3-C4 -68°; O2-C3-C4-C5 132°; C5-C6-C7-C8 -37° | 0.000
- 2: C1-O2-C3-C4 177°; O2-C3-C4-C5 125°; C5-C6-C7-C8 -44° | 0.002
- 3: C1-O2-C3-C4 67°; O2-C3-C4-C5 -129°; C5-C6-C7-C8 141° | 0.009
- 4: C1-O2-C3-C4 -176°; O2-C3-C4-C5 -129°; C5-C6-C7-C8 -44° | 0.019

C[C@]1(B(O)O)CC[C@H](S(C)(=O)=O)N(CCO)[C@H]1NN:

- 1: C1-C2-B3-O4 -87°; C2-B3-O4-H23 -3°; C2-B3-O5-H24 -174°; C7-C8-S9-C10 -67°; C8-N13-C14-C15 -129°; C1 on C2 axial; B3 on C2 equatorial; S9 on C8 equatorial; C14 on N13 equatorial; N18 on C17 axial; hydrogen bond O16-H···O12 2.08 Å | 0.000
- 2: C1-C2-B3-O4 150°; C2-B3-O4-H23 4°; C2-B3-O5-H24 -177°; C7-C8-S9-C10 -87°; C8-N13-C14-C15 54°; C1 on C2 equatorial; B3 on C2 axial; S9 on C8 axial; C14 on N13 equatorial; N18 on C17 equatorial; hydrogen bond O4-H···N13 1.94 Å | 0.001